# Isomers of C12H12BrFN6OS (calculated, gas phase, 298.15 K, machine-learned potential, ±0.9 kcal/mol)

{"isomer": "CS[C@@H]1CC[C@@H](C(=O)c2nnc3c(Br)cnnc3n2)[C@@H](F)N1", "delta_h_relative_to_the_lowest_isomer_listed_kcal_per_mol": 33.4}
{"isomer": "CC(=O)[C@@H](CNc1ncccn1)Sc1nc(Br)nnc1CF", "delta_h_relative_to_the_lowest_isomer_listed_kcal_per_mol": 0.0}